## Geometry of NC[C@H]1CO[C@@H](c2ccccc2)C1, C11H15NO (calculated, isolated molecules, Å, at the energy minimum)

Rotational constants (GHz): 1.898, 0.391, 0.364

28
C11H15NO
H -0.7078 -2.8890 2.9199
C -0.1198 -1.8797 1.1252
H 1.6319 -0.6642 0.5629
H -1.9308 -2.7266 0.2307
C -0.1264 -2.0104 2.6351
H 1.9074 0.5222 -2.3076
H 0.2435 0.2558 1.1839
C -0.9212 3.0759 -1.7201
H -1.9084 1.4890 -0.6508
H -2.2124 -1.2935 1.2350
C -1.5218 -1.7603 0.5265
C 0.2066 3.4500 -2.4429
C 1.1171 1.2423 -2.1346
N 1.2329 -2.1942 3.1366
C -1.0282 1.7905 -1.2000
H 1.2237 -2.3516 4.1350
H 0.3909 -2.7494 0.7063
H 0.4394 -1.2131 -1.4696
O -1.4220 -0.9180 -0.6230
C -0.0066 0.8657 -1.4019
H 0.2858 4.4484 -2.8488
C 0.5449 -0.6142 0.5931
C -0.0692 -0.5087 -0.7990
H 2.1039 2.8083 -3.2176
H 1.7773 -1.3554 2.9827
H -1.7220 3.7854 -1.5644
C 1.2279 2.5290 -2.6493
H -0.6367 -1.1341 3.0568